Wagon cut from zinc oxide, Zn17O17, calculated

Root-mean-square spreads of the atoms along three axes (Å): as cut 3.5 × 3.1 × 1.3, relaxed 3.9 × 2.3 × 1.4

Energy released: 27.2 eV, ±2%